## Bonds broken and formed (computed, gas phase, 298.15 K, bond dissociation enthalpies in kJ/mol, machine-learned potential, ±1.9 kJ/mol)

OCCNCBr + CCl -> CBr + OCCNCCl; broken Br-C in OCCNCBr 284.1, C-Cl in CCl 349.7; formed Br-C in CBr 293.5, C-Cl in OCCNCCl 340.7; ΔH 633.8 - 634.2 = -0.4 kJ/mol